Conformers of O=C(Nc1cnn[nH]1)[C@]12OCNC[C@H]1C[C@@H](Cl)S[C@@H]2CF, computed (gas phase, atoms numbered as in the SMILES, hydrogens last, ±0.1 kcal/mol)

| conformer | shape | relative energy (kcal/mol) |
| --- | --- | --- |
| 1 | O1-C2-N3-C4 1°; C2-N3-C4-C5 179°; O1-C2-C9-O10 161°; S18-C19-C20-F21 66°; hydrogen bond N8-H···O1 2.11 Å | 0.00 |
| 2 | O1-C2-N3-C4 3°; C2-N3-C4-C5 177°; O1-C2-C9-O10 154°; S18-C19-C20-F21 179°; hydrogen bond N8-H···O1 2.11 Å | 2.37 |
| 3 | O1-C2-N3-C4 -2°; C2-N3-C4-C5 -178°; O1-C2-C9-O10 149°; S18-C19-C20-F21 60°; C2 on C9 axial; C19 on C9 equatorial; C15 on C14 axial; C2 on C9 equatorial; O10 on C9 axial; C13 on C14 equatorial; Cl17 on C16 equatorial; C20 on C19 axial; hydrogen bond N8-H···O1 2.11 Å | 2.64 |
| 4 | O1-C2-N3-C4 -3°; C2-N3-C4-C5 -177°; O1-C2-C9-O10 4°; S18-C19-C20-F21 178°; hydrogen bond N8-H···O1 2.10 Å | 2.79 |
| 5 | O1-C2-N3-C4 -5°; C2-N3-C4-C5 -176°; O1-C2-C9-O10 24°; S18-C19-C20-F21 -58°; hydrogen bond N8-H···O1 2.09 Å | 3.71 |